## Computed bonds broken and formed (gas phase, 298.15 K, bond dissociation enthalpies in kJ/mol, ±1.9 kJ/mol)

Oc1cc(Cl)[nH]n1 + Cl (hydrogen chloride) → ClCl (chlorine) + Oc1cc[nH]n1; broken Cl-C in Oc1cc(Cl)[nH]n1 420.5, Cl-H in Cl (hydrogen chloride) 431.1; formed Cl-Cl in ClCl (chlorine) 242.0, C-H in Oc1cc[nH]n1 499.1; ΔH 851.6 - 741.1 = 110.5 kJ/mol